Computed bond dissociation enthalpies (gas phase, 298.15 K, ±0.02 eV):

O=Cc1cccc2cc(Br)[nH]c12

bond: radicals formed, bond dissociation enthalpy (eV)
C-C: [CH]=O (formyl radical) + Brc1cc2ccc[c]c2[nH]1, 4.561
C-Br: O=Cc1cccc2c[c][nH]c12 + [Br] (bromine atom), 3.751
C-H: O=[C]c1cccc2cc(Br)[nH]c12 + [H] (hydrogen atom), 4.009
C-H: O=Cc1[c]ccc2cc(Br)[nH]c12 + [H] (hydrogen atom), 4.937
C-H: O=Cc1c[c]cc2cc(Br)[nH]c12 + [H] (hydrogen atom), 4.923
C-H: O=Cc1cc[c]c2cc(Br)[nH]c12 + [H] (hydrogen atom), 4.910
C-H: O=Cc1cccc2[c]c(Br)[nH]c12 + [H] (hydrogen atom), 5.256
N-H: O=Cc1cccc2c1[N]C(Br)=C2 + [H] (hydrogen atom), 4.153

O=Cc1cccc2cc(C(=O)O)[nH]c12

C-C: [CH]=O (formyl radical) + O=C(O)c1cc2ccc[c]c2[nH]1, 4.516
C-C: O=Cc1cccc2c[c][nH]c12 + O=[C]O, 4.957
C-O: O=[C]c1cc2cccc(C=O)c2[nH]1 + [OH] (hydroxyl radical), 4.772
C-H: O=[C]c1cccc2cc(C(=O)O)[nH]c12 + [H] (hydrogen atom), 3.999
C-H: O=Cc1[c]ccc2cc(C(=O)O)[nH]c12 + [H] (hydrogen atom), 4.932
C-H: O=Cc1c[c]cc2cc(C(=O)O)[nH]c12 + [H] (hydrogen atom), 4.928
C-H: O=Cc1cc[c]c2cc(C(=O)O)[nH]c12 + [H] (hydrogen atom), 4.914
C-H: O=Cc1cccc2[c]c(C(=O)O)[nH]c12 + [H] (hydrogen atom), 5.245
O-H: [O]C(=O)c1cc2cccc(C=O)c2[nH]1 + [H] (hydrogen atom), 4.831
N-H: O=Cc1cccc2c1[N]C(C(=O)O)=C2 + [H] (hydrogen atom), 4.408